Calculated conformers (gas phase, atoms numbered as in the SMILES, hydrogens last, from a machine-learned potential, ±0.4 kJ/mol):

CN(C)[C@H]1CCC[C@@H]2SCC[C@@]21CCO

| conformer | shape | energy above the lowest (kJ/mol) |
| --- | --- | --- |
| 1 | C1-N2-C4-C5 -30°; C11-C12-C13-C14 69°; C12-C13-C14-O15 85°; C13-C14-O15-H38 179°; N2 on C4 equatorial; S9 on C8 axial; C11 on C12 equatorial; C13 on C12 axial | 0.0 |
| 2 | C1-N2-C4-C5 -31°; C11-C12-C13-C14 68°; C12-C13-C14-O15 -175°; C13-C14-O15-H38 58°; N2 on C4 equatorial; S9 on C8 axial; C11 on C12 equatorial; C13 on C12 axial | 1.6 |
| 3 | C1-N2-C4-C5 51°; C11-C12-C13-C14 -173°; C12-C13-C14-O15 81°; C13-C14-O15-H38 -28°; N2 on C4 equatorial; S9 on C8 axial; C11 on C12 equatorial; C13 on C12 axial; hydrogen bond O15-H···N2 1.83 Å | 6.8 |
| 4 | C1-N2-C4-C5 -32°; C11-C12-C13-C14 79°; C12-C13-C14-O15 -63°; C13-C14-O15-H38 81°; N2 on C4 equatorial; S9 on C8 axial; C11 on C12 equatorial; C13 on C12 axial | 8.5 |
| 5 | C1-N2-C4-C5 74°; C11-C12-C13-C14 -61°; C12-C13-C14-O15 81°; C13-C14-O15-H38 67°; N2 on C4 axial; S9 on C8 equatorial; C11 on C12 axial; C13 on C12 equatorial | 9.2 |

CC(=O)NC(=O)/C=C/[C@H](O)c1ccncc1

| conformer | shape | energy above the lowest (kJ/mol) |
| --- | --- | --- |
| 1 | C1-C2-N4-C5 1°; C2-N4-C5-O6 -1°; N4-C5-C7-C8 -180°; C7-C8-C9-O10 2°; C8-C9-O10-H24 -177° | 0.0 |
| 2 | C1-C2-N4-C5 -1°; C2-N4-C5-O6 0°; N4-C5-C7-C8 179°; C7-C8-C9-O10 -123°; C8-C9-O10-H24 55° | 4.7 |
| 3 | C1-C2-N4-C5 1°; C2-N4-C5-O6 2°; N4-C5-C7-C8 180°; C7-C8-C9-O10 -123°; C8-C9-O10-H24 55° | 4.8 |
| 4 | C1-C2-N4-C5 -2°; C2-N4-C5-O6 1°; N4-C5-C7-C8 175°; C7-C8-C9-O10 132°; C8-C9-O10-H24 173° | 4.8 |
| 5 | C1-C2-N4-C5 -3°; C2-N4-C5-O6 -4°; N4-C5-C7-C8 -22°; C7-C8-C9-O10 -122°; C8-C9-O10-H24 61° | 8.6 |

CC(=O)NC(=O)/C=C\[C@H](O)c1ccncc1

| conformer | shape | energy above the lowest (kJ/mol) |
| --- | --- | --- |
| 1 | C1-C2-N4-C5 3°; C2-N4-C5-O6 1°; N4-C5-C7-C8 -161°; C7-C8-C9-O10 -73°; C8-C9-O10-H24 71°; hydrogen bond O10-H···O6 1.96 Å | 0.0 |
| 2 | C1-C2-N4-C5 177°; C2-N4-C5-O6 -174°; N4-C5-C7-C8 -157°; C7-C8-C9-O10 -78°; C8-C9-O10-H24 69°; hydrogen bond O10-H···O6 2.01 Å | 3.4 |
| 3 | C1-C2-N4-C5 -180°; C2-N4-C5-O6 -174°; N4-C5-C7-C8 -160°; C7-C8-C9-O10 -76°; C8-C9-O10-H24 70°; hydrogen bond O10-H···O6 1.98 Å | 3.4 |
| 4 | C1-C2-N4-C5 -1°; C2-N4-C5-O6 -1°; N4-C5-C7-C8 166°; C7-C8-C9-O10 -141°; C8-C9-O10-H24 179° | 4.2 |
| 5 | C1-C2-N4-C5 0°; C2-N4-C5-O6 2°; N4-C5-C7-C8 164°; C7-C8-C9-O10 53°; C8-C9-O10-H24 -56°; hydrogen bond O10-H···O6 1.78 Å | 5.9 |